# Electron affinities of radicals (computed, isolated molecules, 298.15 K, machine-learned potential, ±0.5 kcal/mol)

{"radical": "[C]#Cc1cccnc1N", "anion": "[C-]#Cc1cccnc1N", "electron_affinity_kcal_per_mol": 74.3}
{"radical": "C#Cc1cccnc1[NH]", "anion": "C#Cc1cccnc1[NH-]", "electron_affinity_kcal_per_mol": 52.4}